Calculated conformers of COCC[C@@H](CO)C(=O)OC (gas phase, atoms numbered as in the SMILES, hydrogens last, ±0.4 kJ/mol):

{"conformer": "1", "shape": "C1-O2-C3-C4 -179°; O2-C3-C4-C5 55°; C3-C4-C5-C6 55°; C4-C5-C6-O7 53°; C5-C6-O7-H22 62°; hydrogen bond O7-H···O9 2.12 Å", "delta_e_kj_per_mol": 0.0}
{"conformer": "2", "shape": "C1-O2-C3-C4 178°; O2-C3-C4-C5 -60°; C3-C4-C5-C6 174°; C4-C5-C6-O7 55°; C5-C6-O7-H22 52°; hydrogen bond O7-H···O9 2.06 Å", "delta_e_kj_per_mol": 2.7}